**Calculated geometry (gas phase, Å, at the energy minimum)**

C#CC[C@@H](CO)OP(=O)(O)O, C5H9O5P:

Rotational constants (GHz): 1.761, 0.580, 0.497

20
C#CC[C@@H](CO)OP(=O)(O)O C5H9O5P
H -1.4479 0.9918 -1.5083
P -0.2410 -2.2358 0.7910
H -1.3004 -3.8952 0.0399
H -0.4188 -0.1982 -2.2894
O 0.5456 0.6850 2.0187
H -1.0140 1.5488 0.9474
C 1.1388 2.5968 -2.5382
C 0.4267 1.7152 -2.1291
H 0.0873 -1.0225 2.4793
C -0.4170 0.6464 -1.6019
H 0.6247 2.0708 0.4731
H 1.0749 -0.2552 -0.3308
C 0.0627 0.1435 -0.2455
C 0.0204 1.2269 0.8056
O -0.8319 -0.9085 0.1375
H 0.6089 1.3839 2.6709
O -1.4608 -3.2266 0.7106
O -0.2046 -1.9389 2.3275
O 0.9837 -2.6987 0.1531
H 1.7625 3.3705 -2.9114

CCC(=O)N[C@@]12CC[C@]1(C(F)F)C[C@@](C)(C(C)(C)C)C2, C16H27F2NO:

Rotational constants (GHz): 0.489, 0.269, 0.229

47
CCC(=O)N[C@@]12CC[C@]1(C(F)F)C[C@@](C)(C(C)(C)C)C2 C16H27F2NO
C -3.9468 1.0858 -2.7923
H -2.1103 1.7708 -3.7211
H 2.0214 0.0619 -1.1205
H 0.9536 -2.1315 3.0793
F -2.1431 1.8963 2.2576
H 2.6033 1.0843 1.2227
C -1.6443 0.5237 -2.0254
C 1.6161 -2.5886 2.3425
H 0.2177 0.2235 2.6223
C 0.4773 2.5829 1.1063
H -0.1163 3.4719 1.3028
H -4.5765 1.2964 -3.6542
C -0.3784 1.3189 0.8385
H 2.1217 2.4186 -0.4289
H -4.0310 1.9175 -2.0934
H -0.8090 -2.6642 1.3682
H 2.6445 -2.3486 2.6096
H 1.4993 -3.6706 2.4185
H -0.5446 2.2038 -2.2887
C 1.0609 -0.0863 -0.6224
C 1.0426 2.5151 -0.3302
C -2.4972 0.8827 -3.2205
H 3.3095 -2.3077 0.1432
C 2.3122 -2.7052 -0.0409
H 0.7093 3.3476 -0.9499
H -2.4292 0.0516 -3.9230
H 2.0510 -2.5053 -1.0801
O -1.8989 -0.4434 -1.3180
H -2.4740 0.7386 0.6631
C 1.2359 -0.5698 0.8340
H 2.5750 -0.1189 2.4984
H 0.4962 -0.8164 -1.1969
H -4.3161 0.1891 -2.3004
H 3.4105 -0.4466 0.9795
F -2.2255 2.6650 0.2147
C 0.0126 0.0370 1.5674
H -0.8310 -0.6496 1.5103
N -0.5971 1.3446 -1.7716
H 2.3645 -3.7876 0.0828
H 1.2034 2.4653 1.9055
H 0.0557 -3.8326 0.3906
C 1.2657 -2.1336 0.9226
C 2.5288 0.0177 1.4189
H -0.5315 -2.3346 -0.3367
C 0.2511 1.2161 -0.6047
C -1.8532 1.5792 0.9611
C -0.0860 -2.7644 0.5593

CCC(=O)N[C@@]12CC[C@]1(C(F)F)C[C@](C)(C(C)(C)C)C2, C16H27F2NO:

Rotational constants (GHz): 0.396, 0.285, 0.218

47
CCC(=O)N[C@@]12CC[C@]1(C(F)F)C[C@](C)(C(C)(C)C)C2 C16H27F2NO
H 1.8329 -0.2646 -1.3714
C -1.3340 -0.9548 1.0298
H -0.9942 0.6873 -5.6732
C -0.0010 0.8844 0.2358
H 2.6442 1.4136 3.2504
C -1.9530 0.3361 -3.7629
C -2.0980 -2.1840 0.6404
C 0.1122 -1.2119 1.4670
F -2.1709 -3.0488 1.6856
H 3.6173 0.4995 -0.2049
H 0.4170 -2.2432 1.2883
H 0.3184 1.4521 -0.6364
H -1.6075 0.4551 2.6930
H -3.1138 -1.9801 0.3001
C -0.8656 0.9639 -4.6287
H -2.4884 1.9298 0.8474
C 2.2117 0.3055 1.4549
C 1.4517 -0.9605 -0.6251
C 1.7814 1.2112 2.6146
H 0.1980 -1.0367 2.5386
H 2.6038 1.9251 0.0483
H 3.9331 1.5741 1.1519
H 0.1227 0.6337 -4.3091
H -0.9059 2.0474 -4.5457
O -1.9078 1.9911 -2.0304
C 3.0134 -0.8563 2.0520
H -3.4775 0.5842 0.2558
H -0.1328 1.5919 1.0532
C 0.9889 -0.2291 0.6435
H -1.9119 -0.7526 -3.8174
C -1.3506 0.1995 -0.0206
H 3.3617 -1.5514 1.2897
F -1.4597 -2.8565 -0.3721
C -2.2114 -0.0448 1.9387
H 3.8939 -0.4664 2.5647
H -1.4444 -1.0994 -1.7074
H 2.2297 -1.6895 -0.4034
C -1.8213 0.8110 -2.3329
C -2.5312 0.8522 0.7234
H 0.6270 -1.5101 -1.0745
N -1.5840 -0.1518 -1.4056
H -3.0499 -0.5336 2.4308
C 3.1421 1.1213 0.5524
H 1.0161 0.7508 3.2404
H 2.4278 -1.4167 2.7808
H -2.9354 0.6499 -4.1158
H 1.4054 2.1718 2.2657